Geometry, computed (gas phase, Å, at the energy minimum)

**CCO[C@H](SC)[C@](C)(O/N=C(\C(=O)O)c1nnc(Br)o1)C(F)F, C11H14BrF2N3O5S**

Rotational constants (GHz): 0.255, 0.099, 0.092

37
CCO[C@H](SC)[C@](C)(O/N=C(\C(=O)O)c1nnc(Br)o1)C(F)F C11H14BrF2N3O5S
C -2.79 -1.41 2.40
C -2.07 -0.16 1.96
O -1.86 -0.25 0.55
C -1.11 0.81 0.03
S -2.01 2.38 -0.06
C -3.44 1.95 -1.06
C -0.46 0.29 -1.27
C -1.37 -0.56 -2.13
O 0.58 -0.63 -0.88
N 1.60 0.03 -0.23
C 2.49 -0.79 0.17
C 2.38 -2.29 0.02
O 1.84 -2.98 0.84
O 2.93 -2.71 -1.11
C 3.66 -0.27 0.86
N 4.66 -0.97 1.29
N 5.54 -0.05 1.88
C 4.98 1.10 1.73
Br 5.61 2.73 2.27
O 3.78 1.06 1.10
C 0.17 1.42 -2.08
F 1.11 0.91 -2.91
F -0.77 2.00 -2.87
H -2.96 -1.38 3.47
H -2.20 -2.29 2.16
H -3.75 -1.49 1.90
H -1.09 -0.08 2.46
H -2.64 0.74 2.19
H -0.28 1.07 0.70
H -3.81 0.97 -0.78
H -3.21 1.98 -2.12
H -4.21 2.69 -0.84
H -1.69 -1.43 -1.56
H -0.82 -0.89 -3.01
H -2.24 -0.00 -2.45
H 2.83 -3.67 -1.14
H 0.64 2.20 -1.47

**CCO[C@H](SC)[C@@](C)(O/N=C(/C(=O)O)c1nnc(Br)o1)C(F)F, C11H14BrF2N3O5S**

Rotational constants (GHz): 0.278, 0.103, 0.092

37
CCO[C@H](SC)[C@@](C)(O/N=C(/C(=O)O)c1nnc(Br)o1)C(F)F C11H14BrF2N3O5S
C -0.97 -4.86 1.12
C -1.09 -3.38 1.35
O -0.61 -2.71 0.19
C -0.67 -1.32 0.29
S -2.37 -0.68 0.13
C -2.40 0.44 1.55
C 0.27 -0.78 -0.80
C -0.23 -1.05 -2.20
O 0.38 0.62 -0.47
N 0.62 1.39 -1.56
C 0.85 2.62 -1.25
C 1.10 3.52 -2.41
O 1.25 3.17 -3.55
O 1.13 4.80 -2.01
C 0.86 3.15 0.12
N -0.08 3.10 1.01
N 0.42 3.75 2.14
C 1.61 4.12 1.82
Br 2.82 5.03 2.85
O 1.97 3.79 0.56
C 1.66 -1.40 -0.61
F 2.55 -0.75 -1.40
F 2.07 -1.24 0.68
H -1.58 -5.16 0.26
H 0.06 -5.14 0.93
H -1.33 -5.41 2.00
H -0.48 -3.07 2.21
H -2.12 -3.08 1.54
H -0.30 -0.98 1.26
H -1.70 1.26 1.42
H -2.20 -0.10 2.47
H -3.41 0.84 1.59
H 0.51 -0.75 -2.94
H -1.15 -0.51 -2.38
H -0.42 -2.12 -2.29
H 1.29 5.34 -2.80
H 1.67 -2.46 -0.85

**CCO[C@H](SC)[C@@](C)(O/N=C(\C(=O)O)c1nnc(Br)o1)C(F)F, C11H14BrF2N3O5S**

Rotational constants (GHz): 0.260, 0.101, 0.088

37
CCO[C@H](SC)[C@@](C)(O/N=C(\C(=O)O)c1nnc(Br)o1)C(F)F C11H14BrF2N3O5S
C -3.20 0.44 -1.97
C -1.96 -0.42 -1.88
O -1.70 -0.68 -0.51
C -0.51 -1.38 -0.29
S -0.54 -3.10 -0.88
C 0.52 -2.92 -2.34
C -0.21 -1.25 1.21
C 1.02 -2.01 1.66
O -0.08 0.16 1.52
N 0.99 0.70 0.85
C 1.09 1.95 1.09
C 0.18 2.71 2.03
O 0.44 2.89 3.18
O -0.92 3.13 1.40
C 2.16 2.69 0.46
N 2.36 3.96 0.54
N 3.50 4.23 -0.23
C 3.86 3.08 -0.70
Br 5.29 2.71 -1.79
O 3.08 2.05 -0.32
C -1.44 -1.61 2.05
F -1.79 -2.90 1.79
F -1.15 -1.54 3.36
H -3.42 0.67 -3.01
H -4.05 -0.08 -1.54
H -3.05 1.37 -1.42
H -1.10 0.09 -2.32
H -2.10 -1.36 -2.42
H 0.32 -0.90 -0.81
H 0.09 -2.24 -3.06
H 1.52 -2.59 -2.05
H 0.60 -3.91 -2.78
H 0.83 -3.08 1.64
H 1.85 -1.79 0.99
H 1.28 -1.70 2.67
H -1.45 3.60 2.06
H -2.29 -0.97 1.83